Tautomeric equilibria (calculated, gas phase, 298.15 K, from a machine-learned potential, ±0.02 eV):

tautomer A,tautomer B,ΔH (A to B) (eV),ΔG (A to B) (eV),B at equilibrium (%)
COc1ccc(C(C(=O)O)C(=O)O)cc1,COc1ccc(C(C(=O)O)=C(O)O)cc1,0.211,0.236,<1
CP(C)C(C(=O)O)C(=O)O,CP(C)C(C(=O)O)=C(O)O,0.323,0.346,<1
CS(=O)(=O)C(C(=O)O)C(=O)O,CS(=O)(=O)C(C(=O)O)=C(O)O,-0.098,-0.063,92
CS(=O)C(C(=O)O)C(=O)O,CS(=O)C(C(=O)O)=C(O)O,0.083,0.090,3
CSC(C(=O)O)C(=O)O,CSC(C(=O)O)=C(O)O,0.056,0.081,4
N#CC(C(=O)O)C(=O)O,N#CC(C(=O)O)=C(O)O,-0.105,-0.049,87